Distorted molecules, calculated positions (Å), relaxed positions (Å), forces (eV/Å, ±0.009) and work on the way back, half of force times distance (eV). Atoms in the order of the SMILES, hydrogens last

**COc1ccc([C@H]2CC[C@H]([SiH3])C2)cc1**

atom x y z x0 y0 z0 Fx Fy Fz work
C1 -1.186 0.967 -5.347 -1.186 0.967 -5.347 0.001 0.006 0.032 0.000
O2 -1.877 0.907 -4.115 -1.877 0.907 -4.115 0.025 -0.010 -0.011 0.000
C3 -1.130 0.648 -3.007 -1.130 0.648 -3.007 -0.028 0.012 0.004 0.000
C4 -1.832 0.597 -1.800 -1.832 0.597 -1.800 -0.078 -0.006 0.014 0.000
C5 -1.160 0.343 -0.619 -1.160 0.343 -0.619 -0.173 0.070 -0.348 0.000
C6 0.225 0.132 -0.596 0.225 0.132 -0.596 -1.087 0.249 -0.201 0.000
C7 0.843 -0.089 0.725 0.947 -0.113 0.701 4.948 -1.185 -1.153 0.285
C8 0.946 1.109 1.640 0.946 1.109 1.640 -0.757 0.509 0.382 0.000
C9 1.044 0.511 3.039 1.044 0.511 3.039 0.010 0.027 0.042 0.000
C10 0.079 -0.680 2.959 0.079 -0.680 2.959 -0.039 -0.127 0.158 0.000
Si11 0.249 -1.919 4.346 0.249 -1.919 4.346 0.006 0.021 0.025 0.000
C12 0.358 -1.272 1.560 0.358 -1.272 1.560 -0.843 -0.107 0.341 0.000
C13 0.902 0.184 -1.806 0.902 0.184 -1.806 0.156 -0.043 0.153 0.000
C14 0.243 0.440 -3.011 0.243 0.440 -3.011 -0.013 -0.014 0.029 0.000
H15 -1.933 1.187 -6.101 -1.933 1.187 -6.101 -0.013 0.002 -0.006 0.000
H16 -0.434 1.759 -5.338 -0.434 1.759 -5.338 0.000 -0.001 -0.006 0.000
H17 -0.705 0.015 -5.577 -0.705 0.015 -5.577 0.003 -0.005 -0.001 0.000
H18 -2.901 0.758 -1.815 -2.901 0.758 -1.815 0.002 0.003 -0.017 0.000
H19 -1.724 0.307 0.305 -1.724 0.307 0.305 0.012 0.004 0.007 0.000
H20 1.984 -0.357 0.461 1.984 -0.357 0.461 -2.100 0.498 0.503 0.000
H21 1.746 1.809 1.399 1.746 1.809 1.399 -0.009 -0.151 -0.132 0.000
H22 -0.002 1.643 1.542 -0.002 1.643 1.542 -0.013 0.275 0.225 0.000
H23 2.064 0.160 3.224 2.064 0.160 3.224 0.005 -0.007 -0.007 0.000
H24 0.786 1.217 3.829 0.786 1.217 3.829 0.008 -0.031 -0.030 0.000
H25 -0.941 -0.283 2.974 -0.941 -0.283 2.974 -0.008 0.009 -0.004 0.000
H26 -0.670 -3.059 4.154 -0.670 -3.059 4.154 -0.007 -0.008 -0.003 0.000
H27 1.638 -2.432 4.364 1.638 -2.432 4.364 -0.008 0.000 -0.005 0.000
H28 -0.043 -1.296 5.656 -0.043 -1.296 5.656 0.006 -0.006 -0.002 0.000
H29 -0.542 -1.690 1.113 -0.542 -1.690 1.113 -0.094 -0.155 0.119 0.000
H30 1.088 -2.082 1.619 1.088 -2.082 1.619 0.076 0.177 -0.144 0.000
H31 1.972 0.023 -1.821 1.972 0.023 -1.821 0.009 -0.002 0.022 0.000
H32 0.811 0.469 -3.928 0.811 0.469 -3.928 0.005 -0.001 0.013 0.000

Sum of the work: 0.285 eV. Energy above the relaxed shape: 0.305 eV

**CS[C@H](Br)CCCl**

atom x y z x0 y0 z0 Fx Fy Fz work
C1 -2.249 -0.836 -1.521 -2.282 -0.832 -1.499 -2.837 -1.463 2.620 0.073
S2 -0.846 -1.511 -0.708 -0.828 -1.506 -0.684 0.914 0.066 0.519 0.015
C3 -0.026 0.004 -0.161 -0.044 0.007 -0.164 -1.244 0.286 -0.884 0.013
Br4 0.589 1.097 -1.728 0.568 1.097 -1.695 -0.124 -0.209 0.346 0.007
C5 1.122 -0.334 0.714 1.133 -0.318 0.737 1.087 1.139 -0.186 0.013
C6 1.809 0.861 1.321 1.812 0.894 1.337 0.709 1.279 0.609 0.027
Cl7 0.656 1.806 2.377 0.687 1.823 2.372 0.345 -0.309 -0.295 0.003
H8 -1.991 -0.295 -2.342 -1.988 -0.224 -2.351 0.721 1.683 -2.239 0.071
H9 -2.864 -1.711 -1.847 -2.867 -1.680 -1.844 0.521 0.648 0.222 0.010
H10 -2.909 -0.250 -0.800 -2.876 -0.245 -0.802 0.931 -0.562 -0.971 0.015
H11 -0.769 0.662 0.331 -0.761 0.654 0.336 0.534 -0.362 -0.264 0.003
H12 1.892 -0.868 0.182 1.874 -0.883 0.169 0.119 -0.443 -0.373 0.005
H13 0.759 -0.927 1.500 0.765 -0.958 1.541 -0.486 -1.051 1.118 0.038
H14 2.187 1.597 0.588 2.168 1.577 0.573 -0.407 -0.542 0.212 0.008
H15 2.671 0.614 1.978 2.639 0.593 1.973 -0.784 -0.161 -0.432 0.015

Sum of the work: 0.315 eV. Energy above the relaxed shape: 0.311 eV

**COc1ccnc(-c2ccc([N+](=O)[O-])cc2)n1**

atom x y z x0 y0 z0 Fx Fy Fz work
C1 -2.695 -0.131 2.986 -2.698 -0.126 2.967 0.871 -0.676 0.117 -0.004
O2 -1.584 -0.911 3.476 -1.611 -0.916 3.456 0.067 0.127 -0.787 0.007
C3 -0.544 -1.060 2.605 -0.561 -1.052 2.646 -1.218 0.416 2.181 0.057
C4 0.524 -1.797 3.103 0.508 -1.836 3.099 0.197 -1.316 0.708 0.023
C5 1.553 -1.983 2.259 1.570 -1.950 2.234 1.015 1.441 -2.239 0.060
N6 1.588 -1.337 1.018 1.604 -1.357 1.030 1.306 -1.765 1.319 0.036
C7 0.552 -0.650 0.695 0.537 -0.638 0.706 -1.164 0.639 0.035 0.013
C8 0.510 0.025 -0.608 0.541 0.034 -0.616 1.907 -0.137 -0.602 0.031
C9 1.660 -0.069 -1.450 1.640 -0.106 -1.466 -1.618 -0.148 0.469 0.015
C10 1.666 0.516 -2.679 1.656 0.518 -2.703 0.265 0.754 -1.350 0.016
C11 0.575 1.296 -3.092 0.558 1.281 -3.074 -0.864 -0.996 2.658 0.039
N12 0.597 1.926 -4.355 0.566 1.946 -4.383 -0.940 0.536 -0.554 0.028
O13 -0.358 2.587 -4.695 -0.415 2.608 -4.690 -1.446 0.767 0.184 0.050
O14 1.540 1.769 -5.068 1.554 1.796 -5.088 2.370 -0.633 -1.073 0.019
C15 -0.554 1.434 -2.253 -0.548 1.438 -2.253 1.426 -0.523 0.054 0.003
C16 -0.557 0.786 -0.998 -0.550 0.807 -1.018 -0.237 0.805 -1.383 0.021
N17 -0.540 -0.469 1.471 -0.558 -0.459 1.468 -0.647 0.514 -1.086 0.010
H18 -2.395 0.851 2.734 -2.368 0.887 2.751 0.403 1.044 -0.007 0.024
H19 -3.445 -0.140 3.731 -3.431 -0.129 3.765 -0.444 0.005 0.933 0.013
H20 -3.098 -0.560 2.109 -3.112 -0.567 2.063 -0.338 -0.658 -1.004 0.028
H21 0.492 -2.307 4.054 0.483 -2.311 4.066 -0.167 0.212 0.081 0.001
H22 2.468 -2.520 2.460 2.439 -2.537 2.500 -0.194 -0.222 0.312 0.011
H23 2.457 -0.693 -1.159 2.476 -0.706 -1.141 0.770 -0.451 0.431 0.014
H24 2.505 0.422 -3.376 2.493 0.426 -3.376 -0.309 -0.021 0.440 0.002
H25 -1.353 2.058 -2.570 -1.378 2.040 -2.586 -0.525 0.266 -0.151 0.005
H26 -1.390 0.900 -0.346 -1.395 0.909 -0.355 -0.490 0.023 0.313 0.000

Sum of the work: 0.521 eV. Energy above the relaxed shape: 0.512 eV

**CN(C)/C=C\C(=O)C[SiH3]**

atom x y z x0 y0 z0 Fx Fy Fz work
C1 -0.861 -1.728 0.400 -0.858 -1.729 0.369 -0.591 -1.262 -0.652 0.010
N2 -1.199 -1.179 -0.883 -1.208 -1.175 -0.921 -1.126 0.328 -1.589 0.036
C3 -2.183 -1.900 -1.719 -2.152 -1.924 -1.720 1.899 -1.653 1.278 0.049
C4 -0.659 -0.069 -1.421 -0.662 -0.047 -1.406 0.870 0.460 2.912 0.026
C5 0.066 0.928 -0.794 0.048 0.929 -0.763 -0.942 -1.322 1.519 0.031
C6 0.065 1.256 0.642 0.034 1.249 0.656 -1.829 -0.995 0.274 0.034
O7 -0.795 0.832 1.453 -0.795 0.818 1.451 1.181 0.469 -1.115 -0.002
C8 1.111 2.197 1.111 1.110 2.199 1.128 0.062 1.566 0.483 0.006
Si9 2.687 1.258 1.526 2.693 1.271 1.524 0.120 0.185 -0.120 0.002
H10 -0.933 -2.853 0.275 -0.945 -2.813 0.302 0.109 1.212 0.405 0.029
H11 0.156 -1.441 0.568 0.172 -1.467 0.600 0.543 0.034 0.562 0.013
H12 -1.521 -1.360 1.184 -1.485 -1.349 1.172 0.241 -0.117 0.082 0.003
H13 -3.149 -1.922 -1.262 -3.148 -1.898 -1.274 -0.636 0.116 0.318 -0.001
H14 -1.808 -2.968 -1.787 -1.837 -2.965 -1.801 -0.604 1.044 -0.159 0.011
H15 -2.240 -1.470 -2.688 -2.212 -1.491 -2.714 -0.006 0.379 -0.721 0.005
H16 -0.771 0.012 -2.441 -0.782 0.052 -2.480 -0.315 0.073 -2.187 0.046
H17 0.612 1.591 -1.382 0.568 1.623 -1.407 0.684 0.890 -1.120 0.013
H18 0.723 2.730 2.033 0.761 2.703 2.029 0.526 -0.650 -0.969 0.021
H19 1.328 2.977 0.333 1.340 2.946 0.366 -0.071 -0.693 0.621 0.021
H20 2.373 0.201 2.499 2.415 0.189 2.490 -0.002 -0.095 0.019 0.000
H21 3.262 0.646 0.292 3.261 0.681 0.296 -0.089 0.136 0.258 0.003
H22 3.665 2.193 2.134 3.685 2.197 2.108 -0.022 -0.108 -0.100 0.001

Sum of the work: 0.356 eV. Energy above the relaxed shape: 0.357 eV

**C=C[C@H](OC(C)=O)S/C=C\[C@H]1CO1**

atom x y z x0 y0 z0 Fx Fy Fz work
C1 -0.992 -2.591 2.541 -1.011 -2.641 2.445 -0.867 -4.469 -10.146 0.607
C2 -0.555 -2.457 1.170 -0.633 -2.274 1.223 6.743 14.112 25.781 1.711
C3 0.141 -0.964 1.079 0.201 -1.075 0.908 1.926 -7.832 -8.992 1.261
O4 0.584 -0.514 2.164 0.610 -0.473 2.132 1.872 3.229 6.199 -0.009
C5 1.656 0.348 2.097 1.709 0.311 2.080 1.342 -1.415 -5.288 0.107
C6 2.014 0.961 3.304 1.978 0.936 3.413 -5.969 0.094 6.046 0.436
O7 2.288 0.472 1.025 2.361 0.477 1.082 -1.593 -0.003 2.916 0.025
S8 -0.804 0.037 0.017 -0.787 0.073 -0.107 -1.028 1.548 -2.146 0.152
C9 0.293 0.518 -1.392 0.371 0.508 -1.355 5.848 -1.804 11.277 0.446
C10 0.107 0.855 -2.542 0.008 0.837 -2.599 -6.222 1.508 -8.116 0.526
C11 -1.393 0.865 -3.077 -1.367 0.803 -3.119 1.132 -1.458 1.625 0.026
C12 -1.678 1.842 -4.117 -1.841 1.819 -4.064 -9.068 -1.882 2.049 0.815
O13 -1.539 0.526 -4.431 -1.485 0.518 -4.522 2.164 -1.899 -2.052 0.159
H14 -1.575 -3.476 2.509 -1.622 -3.519 2.587 -0.716 -0.737 1.485 0.091
H15 -0.656 -2.131 3.321 -0.720 -2.078 3.318 1.762 2.850 4.212 0.013
H16 -0.808 -2.763 0.468 -0.940 -2.840 0.354 -7.276 -9.255 -19.531 1.950
H17 1.107 -1.373 0.375 1.077 -1.341 0.319 -2.064 1.522 1.331 0.018
H18 1.166 1.804 3.636 1.212 1.685 3.607 1.997 -2.023 -1.174 0.183
H19 2.889 1.428 3.324 2.954 1.404 3.403 3.683 1.667 -0.199 0.092
H20 1.876 0.239 4.250 1.918 0.187 4.200 0.545 1.314 -2.234 0.033
H21 1.430 0.699 -0.973 1.401 0.563 -1.032 -2.906 -0.922 -0.834 0.129
H22 0.852 1.162 -3.228 0.772 1.158 -3.297 0.587 0.284 -0.488 -0.007
H23 -2.213 0.286 -2.488 -2.104 0.300 -2.503 1.676 1.698 -0.473 0.107
H24 -2.919 1.988 -4.202 -2.897 2.051 -4.106 3.322 0.783 0.285 0.075
H25 -1.132 2.625 -4.351 -1.164 2.610 -4.364 3.108 3.088 -1.532 -0.063

Sum of the work: 8.883 eV. Energy above the relaxed shape: 8.374 eV